## Computed conformers (gas phase, atoms numbered as in the SMILES, hydrogens last, ±0.1 kcal/mol)

### CN(CC1CC1)C(=O)CCN

conformer: shape | energy above the lowest (kcal/mol)
1: C1-N2-C3-C4 -70°; N2-C3-C4-C5 -149°; C1-N2-C7-O8 172°; N2-C7-C9-C10 177°; C7-C9-C10-N11 -67°; hydrogen bond N11-H···O8 2.30 Å | 0.00
2: C1-N2-C3-C4 77°; N2-C3-C4-C5 -157°; C1-N2-C7-O8 -170°; N2-C7-C9-C10 -178°; C7-C9-C10-N11 67°; hydrogen bond N11-H···O8 2.29 Å | 0.22
3: C1-N2-C3-C4 -78°; N2-C3-C4-C5 85°; C1-N2-C7-O8 169°; N2-C7-C9-C10 -176°; C7-C9-C10-N11 67°; hydrogen bond N11-H···O8 2.30 Å | 0.27
4: C1-N2-C3-C4 -72°; N2-C3-C4-C5 88°; C1-N2-C7-O8 -4°; N2-C7-C9-C10 176°; C7-C9-C10-N11 -67°; hydrogen bond N11-H···O8 2.30 Å | 0.36
5: C1-N2-C3-C4 -62°; N2-C3-C4-C5 -148°; C1-N2-C7-O8 -2°; N2-C7-C9-C10 -179°; C7-C9-C10-N11 68°; hydrogen bond N11-H···O8 2.29 Å | 0.72

### NNc1ccc2ccnc(F)c2c1

1: H14-N1-N2-C3 -36°; N1-N2-C3-C4 162° | 0.00
2: H14-N1-N2-C3 -93°; N1-N2-C3-C4 165° | 1.36
3: H14-N1-N2-C3 148°; N1-N2-C3-C4 -30° | 1.47
4: H14-N1-N2-C3 34°; N1-N2-C3-C4 30° | 1.50

### FC(F)c1cc(-c2ccccc2)on1

1: F1-C2-C4-C5 59°; C5-C6-C7-C8 -2° | 0.00
2: F1-C2-C4-C5 61°; C5-C6-C7-C8 -14° | 0.07

### N#CN1CCN(F)CC1

1: differs in other angles | 0.00
2: differs in other angles | 0.03
3: differs in other angles | 0.54
4: differs in other angles | 7.11

17
N#CN1CCN(F)CC1 conformer 1, 0.00 kcal/mol
N 0.1111 1.4743 -2.7896
C -0.0309 0.5826 -2.0579
N -0.2038 -0.4747 -1.2463
C 1.0047 -0.9061 -0.5334
C 1.2773 -0.0186 0.6737
N 0.1003 -0.0841 1.5284
F 0.3873 0.8206 2.6001
C -1.0488 0.5037 0.8548
C -1.3609 -0.3759 -0.3483
H 0.8417 -1.9339 -0.2130
H 1.8457 -0.8816 -1.2210
H 2.1278 -0.3941 1.2377
H 1.4771 1.0105 0.3550
H -1.8850 0.5079 1.5502
H -0.8366 1.5299 0.5344
H -1.6034 -1.3856 -0.0205
H -2.2037 0.0252 -0.9044

17
N#CN1CCN(F)CC1 conformer 2, 0.03 kcal/mol
N -1.4603 -0.0303 3.3492
C -0.9397 -0.0374 2.3107
N -0.3000 -0.0551 1.1318
C -0.1587 1.2471 0.4733
C 0.8397 1.1110 -0.6601
N 0.3324 0.0933 -1.5691
F 1.3496 -0.0291 -2.5673
C 0.3152 -1.2044 -0.9096
C -0.6997 -1.1267 0.2145
H -1.1217 1.5923 0.0854
H 0.2052 1.9653 1.2034
H 1.8238 0.8328 -0.2709
H 0.9138 2.0470 -1.2079
H 0.0106 -1.9507 -1.6388
H 1.3044 -1.4563 -0.5153
H -1.6963 -0.9354 -0.1943
H -0.7183 -2.0636 0.7649

17
N#CN1CCN(F)CC1 conformer 3, 0.54 kcal/mol
N 0.0641 -2.5874 -2.4854
C -0.0386 -1.7185 -1.7209
N -0.1967 -0.7016 -0.8602
C -0.4751 -1.0952 0.5264
C -0.9570 0.1274 1.2851
N -0.0622 1.2783 1.2018
F 1.1596 0.8188 1.8148
C 0.3178 1.5654 -0.1787
C 0.8134 0.3597 -0.9552
H -1.2496 -1.8585 0.5190
H 0.4208 -1.5088 0.9965
H -1.9058 0.4752 0.8753
H -1.0966 -0.1028 2.3383
H 1.0743 2.3456 -0.1535
H -0.5833 1.9683 -0.6426
H 0.9431 0.6187 -2.0033
H 1.7718 0.0155 -0.5574

17
N#CN1CCN(F)CC1 conformer 4, 7.11 kcal/mol
N 3.0158 -1.3149 -1.2734
C 2.0270 -0.7421 -1.0590
N 0.8898 -0.0729 -0.8480
C -0.3451 -0.8745 -0.8878
C -1.4796 0.0394 -0.4767
N -1.3653 0.5424 0.8973
F -1.9579 -0.4856 1.7092
C 0.0313 0.5734 1.3528
C 0.9225 0.9716 0.1923
H -0.4922 -1.2422 -1.9010
H -0.2826 -1.7331 -0.2145
H -2.4434 -0.4536 -0.5558
H -1.4976 0.9174 -1.1231
H 0.1133 1.2800 2.1751
H 0.3216 -0.4168 1.7108
H 1.9463 1.0912 0.5357
H 0.5962 1.9205 -0.2340